Computed proton affinities (gas phase, 298.15 K, machine-learned potential, ±2 kJ/mol)

CCNC(=O)c1cccc(C)c1:

{"ion_formed": "CCNC(=[OH+])c1cccc(C)c1", "atom": "O", "proton_affinity_kj_per_mol": 923}

CC(C)(C)CC(O)CCc1ccccc1:

{"ion_formed": "CC(C)(C)CC([OH2+])CCc1ccccc1", "atom": "O", "proton_affinity_kj_per_mol": 857}